Enthalpies of homolysis, calculated (isolated molecules, 298.15 K, ±3 kJ/mol):

O=Cc1cccc(C(=O)OCF)c1

| bond | radicals formed | enthalpy of homolysis (kJ/mol) |
| --- | --- | --- |
| C-H | O=[C]c1cccc(C(=O)OCF)c1 + hydrogen atom ([H]) | 382 |
| C-O | [O]C(=O)c1cccc(C=O)c1 + [CH2]F | 394 |
| C-O | O=[C]c1cccc(C=O)c1 + [O]CF | 398 |
| C-C | formyl radical ([CH]=O) + O=C(OCF)c1c[c]ccc1 | 413 |
| C-H | O=Cc1cccc(C(=O)O[CH]F)c1 + hydrogen atom ([H]) | 424 |
| C-C | O=Cc1c[c]ccc1 + O=[C]OCF | 449 |
| C-H | O=Cc1c[c]cc(C(=O)OCF)c1 + hydrogen atom ([H]) | 474 |
| C-H | O=Cc1[c]ccc(C(=O)OCF)c1 + hydrogen atom ([H]) | 476 |
| C-H | O=Cc1cc[c]c(C(=O)OCF)c1 + hydrogen atom ([H]) | 477 |
| C-F | [CH2]OC(=O)c1cccc(C=O)c1 + fluorine atom ([F]) | 479 |
| C-H | O=Cc1[c]c(C(=O)OCF)ccc1 + hydrogen atom ([H]) | 479 |

CC(=O)Nc1cc(OC2c3c(Cl)ncnc3COC2CN)ccn1

| bond | radicals formed | enthalpy of homolysis (kJ/mol) |
| --- | --- | --- |
| C-O | CC(=O)Nc1cc([O])ccn1 + NCC1[CH]c2c(Cl)ncnc2CO1 | 263 |
| C-H | CC(=O)Nc1cc(OC2c3c(Cl)ncnc3[CH]OC2CN)ccn1 + hydrogen atom ([H]) | 337 |
| C-C | CC(=O)Nc1cc(OC2[CH]OCc3ncnc(Cl)c32)ccn1 + [CH2]N | 344 |
| C-N | [CH2]C1OCc2ncnc(Cl)c2C1Oc1ccnc(NC(C)=O)c1 + amino radical ([NH2]) | 370 |
| C-H | CC(=O)Nc1cc(O[C]2c3c(Cl)ncnc3COC2CN)ccn1 + hydrogen atom ([H]) | 372 |
| C-C | methyl radical ([CH3]) + NCC1OCc2ncnc(Cl)c2C1Oc1ccnc(N[C]=O)c1 | 373 |
| C-N | acetyl radical (C[C]=O) + [NH]c1cc(OC2c3c(Cl)ncnc3COC2CN)ccn1 | 373 |
| C-H | CC(=O)Nc1cc(OC2c3c(Cl)ncnc3COC2[CH]N)ccn1 + hydrogen atom ([H]) | 384 |
| C-Cl | CC(=O)Nc1cc(OC2c3[c]ncnc3COC2CN)ccn1 + chlorine atom ([Cl]) | 391 |
| C-H | CC(=O)Nc1cc(OC2[C](CN)OCc3ncnc(Cl)c32)ccn1 + hydrogen atom ([H]) | 396 |
| C-H | [CH2]C(=O)Nc1cc(OC2c3c(Cl)ncnc3COC2CN)ccn1 + hydrogen atom ([H]) | 412 |
| N-H | CC(=O)Nc1cc(OC2c3c(Cl)ncnc3COC2C[NH])ccn1 + hydrogen atom ([H]) | 427 |
| N-H | CC(=O)[N]c1cc(OC2c3c(Cl)ncnc3COC2CN)ccn1 + hydrogen atom ([H]) | 434 |
| C-O | CC(=O)Nc1c[c]ccn1 + NCC1OCc2ncnc(Cl)c2C1[O] | 436 |
| C-H | CC(=O)Nc1cc(OC2c3c(Cl)ncnc3COC2CN)c[c]n1 + hydrogen atom ([H]) | 454 |
| C-H | CC(=O)Nc1cc(OC2c3c(Cl)n[c]nc3COC2CN)ccn1 + hydrogen atom ([H]) | 458 |
| C-N | CC([NH])=O + NCC1OCc2ncnc(Cl)c2C1Oc1c[c]ncc1 | 466 |
| C-H | CC(=O)Nc1[c]c(OC2c3c(Cl)ncnc3COC2CN)ccn1 + hydrogen atom ([H]) | 470 |
| C-H | CC(=O)Nc1cc(OC2c3c(Cl)ncnc3COC2CN)[c]cn1 + hydrogen atom ([H]) | 485 |